Geometry (calculated, gas phase, Å, at the energy minimum)

47
C14H23N5O3S2
N -1.8208 0.9876 1.4400
O -3.3374 -0.7045 4.0550
H -3.1659 -0.2907 -1.6241
H 2.2634 -0.9491 3.7540
C 0.8125 -0.5452 -2.4221
C -2.0233 2.1953 -0.5447
C 0.8540 -1.0359 1.2636
C 3.1076 -0.6520 -2.4850
H 0.6598 -1.6297 -2.4642
N -0.6719 0.0691 -0.5157
N 1.9950 -0.3093 -1.5907
C -1.8827 0.7703 0.0278
H 1.7810 -0.8689 0.7162
C 1.1662 -0.0536 -3.8356
H 3.0109 -0.9278 -4.6535
H -2.2488 2.1596 -1.6028
H 4.0290 -0.1976 -2.1292
S 2.2701 0.2857 3.2345
H -1.0421 3.9582 -0.2265
H 3.1665 0.7472 -4.1563
H -1.1517 -1.6131 0.6025
H 0.6771 1.0336 1.7208
C 2.6999 -0.2032 -3.9036
C 0.9353 -2.3367 1.9315
C 0.7308 0.1017 2.2870
N -0.8282 2.9710 -0.2080
H -0.1039 2.8175 -0.8972
H -1.2890 1.8241 1.6358
C -0.4648 0.0871 -1.8838
H 0.9829 -4.3541 2.9674
C -1.7855 0.0053 2.4490
H -2.0620 -0.9739 2.0808
H 0.1203 -1.8602 -0.5337
H 0.8600 0.9850 -3.9420
H 3.2348 -1.7350 -2.4524
H -2.8711 2.6227 -0.0148
N -2.8736 0.2791 3.4980
H 0.6458 -0.6203 -4.6035
O -1.2417 0.6059 -2.6692
H -0.4552 0.8707 3.8882
H 2.0398 0.6839 -1.3813
O -3.1504 1.4369 3.7467
S -3.4038 -0.1901 -0.3090
H -0.3983 -0.8914 3.8446
C -0.4665 0.0033 3.2262
C -0.2564 -1.1498 0.1951
C 0.9525 -3.4088 2.4842

Structure: C#C[C@H]1CN(C(=O)[C@H]2CCCN2)[C@](S)(CN)N[C@H]([N+](=O)[O-])C[C@H]1S

47
C14H23N5O3S2
C 0.4428 2.4814 -1.8051
H -1.2467 -1.1212 3.6785
C -2.2125 0.1522 0.7706
H 1.7435 3.7961 -3.1181
H -0.4189 0.6404 -1.3806
C 1.6834 -1.6512 -2.8143
H 0.6762 -2.2583 -1.1589
H 1.1684 -2.4012 -3.4100
H 1.5678 1.7169 0.1375
C -1.7384 2.2106 -0.6268
H -1.6093 3.9516 -2.2615
C 3.0982 -2.0730 -2.3731
O -3.8446 -1.4505 0.3117
N -1.5559 0.7471 1.8933
H -3.6128 1.7191 0.2979
C -0.2997 0.1231 2.2880
C 1.9349 -0.7318 -0.7220
C -0.3273 1.6211 -0.9036
H -1.6333 2.9727 0.1443
H 3.1829 -3.1582 -2.3485
C 1.4062 -0.7967 0.7086
O 1.6793 -1.7605 1.4057
H 0.2171 2.2350 1.0995
H 1.7240 -0.7281 -3.3947
S 0.4017 1.1110 3.6765
N 0.9263 -1.3707 -1.5874
H -1.6555 -2.8613 2.3866
N -3.3536 -0.7673 1.1894
H -1.5366 -0.5150 0.2472
S -2.5177 2.9882 -2.0778
H 3.8584 -1.7010 -3.0574
H 0.0065 2.2991 3.2071
O -3.7218 -0.7389 2.3546
N 0.5273 0.1876 1.0798
C -2.7894 1.1850 -0.1797
H 4.1105 -0.8276 -0.8587
H -0.2037 -2.8181 1.6285
H 0.4358 -1.5781 3.4073
C 1.1464 3.1826 -2.4896
H -2.1807 0.8451 2.6836
H 2.0423 0.2911 -1.0796
C -0.4859 -1.2753 2.9137
H 3.3420 -2.2723 -0.2052
H -3.1905 0.6603 -1.0479
C 3.2492 -1.4871 -0.9514
N -0.9754 -2.2537 1.9536
C 0.5393 1.4803 0.3885

Structure: C#C[C@H]1CN(C(=O)[C@H]2CCCN2)[C@](S)(CN)N[C@@H]([N+](=O)[O-])C[C@@H]1S

41
C12H23N3P2S
H 0.8725 0.9959 1.6360
H -0.8224 -0.3425 3.1794
C 1.3149 0.0680 1.2643
H 1.3548 3.5755 -2.9202
S -2.0859 -1.6198 1.5154
C 3.5982 -0.2775 2.5975
N 0.4225 0.5277 -1.0476
H 4.5124 -0.3950 3.1250
H -1.2087 0.4721 0.8290
C -0.9568 -0.5459 0.5211
C 0.4828 3.1753 -0.1090
H -0.2149 -1.4436 -1.2839
H -3.4507 0.2731 -0.1823
H 1.3544 -2.8947 2.6482
H 2.3335 1.0411 -0.3831
P -2.0383 -0.1973 -2.1621
C 2.5516 -0.1560 2.0091
C 1.6115 0.2371 -0.2527
C -0.6431 -0.4892 -0.9628
C -3.2693 0.7277 -1.1574
H 1.4981 3.0052 0.2546
H 1.3749 1.9147 -3.5285
N 1.6065 -3.0251 1.6721
H 2.0708 -0.6868 -0.6057
H 2.5381 -2.6504 1.5659
P 0.0245 2.1081 -1.5382
C 1.4328 2.5269 -2.6306
H -0.2218 3.0325 0.7103
H -2.1280 -2.6069 -2.4938
C 0.2403 -1.0207 1.3611
H -0.3647 -2.0645 3.2798
H -4.2075 0.7372 -1.7128
C -0.6385 -1.2528 2.6101
H 2.4010 2.3703 -2.1522
C -2.7892 -1.8751 -2.0309
H -3.7262 -1.8737 -2.5878
H -0.0466 -2.8787 0.6180
H -2.9427 1.7576 -1.0287
H 0.4084 4.2142 -0.4339
H -2.9963 -2.1840 -1.0055
N 0.7468 -2.2802 0.8129

Structure: C#C[C@H]1CN(P(C)C)[C@H](P(C)C)[C@H]2SC[C@]12NN

41
C12H23N3P2S
H -1.9397 1.0683 1.0184
C -3.1081 -1.3846 1.7477
H -0.4470 2.6494 -2.1645
H 0.2892 -1.9947 -0.6786
P 1.6379 -1.1549 1.1648
H 3.5319 -2.6685 1.1002
C -1.2747 0.8204 0.1910
H 1.1946 2.3940 -2.8332
H -4.1832 -1.8784 -1.0577
S -0.0265 0.2741 -2.7745
H -1.1519 5.2599 0.5115
C 0.4009 1.9712 -2.2254
C -3.3610 -1.1640 -1.0036
H 2.4514 1.7498 0.4291
H -3.4487 -0.3492 1.7793
C -0.4416 3.1111 0.3833
C -0.8307 4.2500 0.4485
C 2.8173 -2.3146 0.3578
H -1.7975 1.0627 -0.7397
C 0.3838 -0.9987 -0.2333
C -0.0354 1.7103 0.2941
H -0.0706 -1.8554 2.7345
H 3.3790 -1.8134 -0.4297
N -0.9282 -0.5948 0.2638
H -3.7696 -0.1844 -0.7533
N 3.2301 1.8009 -1.4374
H -2.5067 -1.5931 2.6310
H -3.9851 -2.0326 1.7730
H 1.4456 -2.7219 2.9906
H 0.4911 1.4413 1.2156
H -2.8831 -1.1125 -1.9813
H 2.3001 -3.1757 -0.0703
P -2.1523 -1.7840 0.2343
C 0.7549 -2.3547 2.2317
C 0.9549 -0.0419 -1.2566
N 2.1953 2.0791 -0.4959
C 0.9351 1.4688 -0.8745
H 3.8379 2.6068 -1.4626
H 0.3651 -3.1972 1.6585
H 3.7867 1.0055 -1.1444
H 1.9587 -0.3546 -1.5422

Structure: C#C[C@H]1CN(P(C)C)[C@H](P(C)C)[C@H]2SC[C@@]12NN